Enthalpies of isomers, calculated (gas phase, 298.15 K)

C5H10O5S (±2 kJ/mol):

isomer,relative enthalpy (kJ/mol)
COC(=O)[C@H](C)OS(C)(=O)=O,0
COC(=O)[C@H](O)CS(C)(=O)=O,13
COC(=O)CC(O)(O)[S@](C)=O,26
C[C@H](O)C(=O)OCS(C)(=O)=O,29
C[S@](=O)COCOCC(=O)O,112

C9H17Cl (±0.8 kJ/mol):

isomer,relative enthalpy (kJ/mol)
CC[C@@H]1CC[C@@H](CCl)CC1,0
CC[C@@H]1CC[C@H](CCl)CC1,7

C5H9NO3 (±0.8 kJ/mol):

isomer,relative enthalpy (kJ/mol)
CO[C@H]1N[C@H]1CC(=O)O,0
CO[C@H]1N[C@@H]1CC(=O)O,4

C4H8BNO4 (±0.8 kJ/mol):

isomer,relative enthalpy (kJ/mol)
O/N=C(\C[C@H]1CO1)B(O)O,0
O/N=C(/C[C@H]1CO1)B(O)O,3

C13H11FO (±1 kJ/mol):

isomer,relative enthalpy (kJ/mol)
C/C(=C\c1ccc(F)cc1)c1ccco1,0
C/C(=C/c1ccc(F)cc1)c1ccco1,9

C2H6N2O3 (±1.4 kJ/mol):

isomer,relative enthalpy (kJ/mol)
O=[N+]([O-])CNCO,0
CN(CO)[N+](=O)[O-],52

C4H5BF3NO3 (±2 kJ/mol):

isomer,relative enthalpy (kJ/mol)
O=C1N[C@H](C(F)(F)F)[C@H]1B(O)O,0
O=C1N[C@H](B(O)O)[C@H]1C(F)(F)F,27
N#C[C@H](CB(O)O)OC(F)(F)F,39

C5H4N6O (±2 kJ/mol):

isomer,relative enthalpy (kJ/mol)
c1c[nH]c(/N=N/c2ncno2)n1,0
O/N=C/c1cnnc2[nH]nnc12,89